Computed enthalpies of isomers (gas phase, 298.15 K):

C9H12O4 (±0.02 eV)

isomer,enthalpy above the lowest of these (eV)
CC#C[C@H](O)CC(=O)COC(C)=O,0.514
C=C(C)C(=O)/C=C/[C@H](O)C(=O)OC,0.000

C10H21NO (±0.01 eV)

isomer,enthalpy above the lowest of these (eV)
CC(C)(C)[C@H]1CCCC[C@@H]1NO,0.012
CC(C)(C)[C@H]1CCCC[C@H]1NO,0.000

C7H11F2NO (±0.009 eV)

isomer,enthalpy above the lowest of these (eV)
C=C[C@H](N/C=C/OC)C(F)F,0.124
C=C[C@H](N/C=C\OC)C(F)F,0.000

C7H13NO4 (±0.01 eV)

isomer,enthalpy above the lowest of these (eV)
COCC/N=C(/CC(=O)O)OC,0.108
COCC/N=C(\CC(=O)O)OC,0.000